# Computed geometry (isolated molecules, Å, at the energy minimum)

## Fc1ccc([C@@H]2O[C@@H]2C2CC2)cc1, C11H11FO

Rotational constants (GHz): 1.652, 0.417, 0.394

24
C11H11FO
C -2.895 -1.680 -0.683
H 1.664 3.125 0.446
C 1.143 -0.435 -1.100
H 0.101 -2.031 0.819
C -1.971 -2.110 0.250
F -4.175 -2.069 -0.557
H 0.213 0.544 1.343
H 0.256 3.026 1.594
H 2.614 1.088 -0.536
C 1.137 2.551 1.194
H 3.024 1.671 1.960
C 1.795 0.485 -0.153
C -0.648 -1.705 0.112
H -0.929 0.150 -2.707
H -2.285 -2.753 1.059
C -2.547 -0.871 -1.750
C 1.110 1.056 1.027
O 2.087 -0.919 -0.143
C -0.265 -0.883 -0.945
H 1.511 -0.437 -2.121
H 1.629 1.561 3.125
H -3.301 -0.565 -2.459
C -1.221 -0.479 -1.876
C 1.954 1.680 2.103

## Fc1ccc([C@@H]2O[C@H]2C2CC2)cc1, C11H11FO

Rotational constants (GHz): 3.189, 0.327, 0.310

24
C11H11FO
C -2.022 -1.122 3.202
H 0.859 1.544 0.188
F -2.677 -1.349 4.353
C 1.002 1.446 -2.000
H -2.522 -1.167 -0.124
C 2.393 1.511 -2.567
C -0.674 -0.655 0.839
H 2.667 2.384 -3.138
C -2.701 -1.276 2.007
H 1.027 -0.243 2.070
C -0.018 -0.517 2.061
C -0.690 -0.750 3.254
H 0.966 0.789 -4.117
O 1.460 -0.391 -0.402
C 0.027 -0.375 -0.436
C 1.383 0.562 -3.148
H -3.737 -1.577 2.014
H -0.199 -0.653 4.211
C 0.803 0.854 -0.650
C -2.012 -1.044 0.822
H 0.350 2.282 -2.216
H -0.393 -0.844 -1.321
H 3.181 1.076 -1.971
H 1.527 -0.486 -2.932

## Fc1ccc([C@@H]2O[C@H]2Cc2ccccc2)cc1, C15H13FO

Rotational constants (GHz): 1.564, 0.161, 0.159

30
C15H13FO
C 2.737 -3.088 -2.196
H -4.069 4.115 0.532
H 3.145 -3.269 -3.180
H -0.901 -1.548 -1.635
C 1.477 -2.510 -2.064
C 1.672 -2.618 0.328
H 0.443 2.255 1.354
O -0.157 -0.167 1.350
H 4.444 -3.878 -1.163
H -3.687 1.655 0.431
H 0.327 0.463 -0.607
C -0.417 -1.617 -0.658
C -0.310 -0.237 -0.072
H 0.051 4.725 1.456
H -2.237 -0.281 0.960
H 1.258 -2.425 1.309
C -0.537 2.667 1.158
C 0.932 -2.270 -0.805
C 3.466 -3.430 -1.064
C -2.022 4.524 0.987
H 3.492 -3.458 1.083
C -2.862 2.323 0.645
H 0.912 -2.246 -2.948
F -2.232 5.849 1.049
H -1.062 -2.212 -0.009
C -3.089 3.693 0.700
C -0.748 4.038 1.222
C -1.589 1.801 0.865
C 2.929 -3.193 0.199
C -1.365 0.338 0.771

## Fc1ccc([C@@H]2O[C@H]2OC(F)(F)F)cc1, C9H6F4O2

Rotational constants (GHz): 1.992, 0.215, 0.211

21
C9H6F4O2
F -2.942 2.438 -3.380
C -0.909 1.113 -0.938
F 1.908 -2.907 3.268
H -1.590 1.064 -0.098
H 1.285 -2.140 -1.103
C 1.539 -2.114 2.251
O 0.288 1.799 -0.731
C 1.108 -0.829 2.531
H 0.717 0.111 -1.949
C 0.780 -0.482 0.163
C 1.610 -2.607 0.961
C -2.486 2.296 -2.153
O -1.538 1.334 -2.168
F -2.014 3.464 -1.727
H 0.408 1.003 1.664
C 0.342 0.371 -0.966
C 1.230 -1.776 -0.086
F -3.508 1.974 -1.355
C 0.728 -0.012 1.474
H 1.081 -0.484 3.553
H 1.961 -3.614 0.790

## Fc1ccc([C@@H]2O[C@@H]2Oc2ccccc2)cc1, C14H11FO2

Rotational constants (GHz): 1.083, 0.223, 0.199

28
C14H11FO2
C 3.384 -1.918 -1.301
C 3.676 -1.459 1.038
H 4.215 -1.605 1.963
H 2.245 -0.091 1.901
C -2.028 1.036 -0.291
H 1.711 -0.958 -2.254
F -4.657 0.589 2.825
C 2.578 -0.613 1.015
H -4.365 2.771 1.481
H 4.943 -2.771 -0.100
C -3.731 1.958 1.161
C -2.840 2.097 0.102
H -3.106 -1.278 1.959
C 0.337 0.894 -1.316
C -2.124 -0.184 0.376
O 0.798 0.417 -0.113
C 2.273 -1.077 -1.340
C 4.087 -2.113 -0.121
C -3.797 0.737 1.804
O -0.538 0.065 -2.053
H -1.351 2.028 -2.107
C -3.014 -0.341 1.430
C -1.079 1.240 -1.412
C 1.885 -0.424 -0.176
H -1.503 -1.010 0.062
H -2.780 3.042 -0.420
H 3.687 -2.429 -2.204
H 1.094 1.399 -1.908

## Fc1ccc([C@@H]2O[C@H]2Oc2ccccc2)cc1, C14H11FO2

Rotational constants (GHz): 1.819, 0.165, 0.158

28
C14H11FO2
C -0.310 3.853 3.108
C -1.010 -2.918 -2.196
O -0.649 -1.484 -0.373
C -0.082 -0.306 0.053
H -1.922 -3.222 -1.705
H 1.216 4.430 1.729
H -1.250 -4.201 -3.886
C -0.206 -1.959 -1.587
C 0.697 2.337 1.568
H -0.393 -0.862 2.118
C -1.004 1.576 3.092
C 0.554 -3.040 -4.029
C -0.107 1.310 2.059
C -0.625 -3.457 -3.414
C 0.979 -1.540 -2.180
F -0.406 5.092 3.618
C -1.116 2.856 3.623
H 0.850 -3.461 -4.979
H 1.620 -0.823 -1.688
H 2.268 -1.763 -3.872
H 1.413 2.123 0.788
C -0.037 -0.055 1.487
H -1.805 3.081 4.423
O 1.151 -0.393 0.735
C 1.347 -2.085 -3.409
C 0.599 3.620 2.092
H -0.152 0.510 -0.660
H -1.620 0.779 3.486